**Bond lengths and angles, computed (isolated molecules, atoms numbered as in the SMILES, hydrogens last)**

**CN(C)/C(CCc1ccccc1)=N/O**

bond     length (Å)
C1-N2    1.455
N2-C3    1.451
N2-C4    1.386
C4-C5    1.504
C5-C6    1.539
C6-C7    1.503
C7:C8    1.395
C8:C9    1.390
C9:C10   1.391
C10:C11  1.391
C11:C12  1.391
C4=N13   1.289
N13-O14  1.423
C12:C7   1.395

angle       value (degrees)
C1-N2-C3    112.2
C1-N2-C4    119.0
C3-N2-C4    115.8
N2-C4-C5    119.4
N2-C4-N13   117.1
C5-C4-N13   123.3
C4-C5-C6    114.0
C5-C6-C7    113.0
C6-C7-C8    120.9
C6-C7-C12   120.5
C8-C7-C12   118.6
C7-C8-C9    120.9
C8-C9-C10   120.0
C9-C10-C11  119.6

**CN(C)/C(CO)=N/O**

bond   length (Å)
C1-N2  1.457
N2-C3  1.453
N2-C4  1.385
C4-C5  1.507
C5-O6  1.414
C4=N7  1.286
N7-O8  1.426

angle     value (degrees)
C1-N2-C3  111.9
C1-N2-C4  115.9
C3-N2-C4  115.5
N2-C4-C5  119.0
N2-C4-N7  118.6
C5-C4-N7  122.3
C4-C5-O6  112.3
C4-N7-O8  109.5

**CN(C)/C(Cc1ccc(C#N)cc1)=N/O**

bond     length (Å)
C1-N2    1.455
N2-C3    1.452
N2-C4    1.384
C4-C5    1.505
C5-C6    1.510
C6:C7    1.396
C7:C8    1.387
C8:C9    1.396
C9-C10   1.434
C10#N11  1.158
C9:C12   1.395
C12:C13  1.387
C4=N14   1.288
N14-O15  1.420
C13:C6   1.394

angle      value (degrees)
C1-N2-C3   112.9
C1-N2-C4   117.1
C3-N2-C4   115.8
N2-C4-C5   118.1
N2-C4-N14  117.8
C5-C4-N14  124.0
C4-C5-C6   113.7
C5-C6-C7   121.0
C5-C6-C13  120.0
C7-C6-C13  119.0
C6-C7-C8   120.6
C7-C8-C9   119.9
C8-C9-C10  120.0
C8-C9-C12  120.0